Calculated enthalpies of isomers (isolated molecules, 298.15 K)

C5H4O2 (±0.17 kcal/mol):

{"isomer": "C#C/C=C/C(=O)O", "enthalpy_above_the_lowest_of_these_kcal_per_mol": 0.0}
{"isomer": "C#C/C=C\\C(=O)O", "enthalpy_above_the_lowest_of_these_kcal_per_mol": 2.7}

C9H14O3S (±0.2 kcal/mol):

{"isomer": "C=C(CO/C=C\\[S@](C)=O)CC(C)=O", "enthalpy_above_the_lowest_of_these_kcal_per_mol": 0.0}
{"isomer": "C=C(CO/C=C/[S@](C)=O)CC(C)=O", "enthalpy_above_the_lowest_of_these_kcal_per_mol": 0.2}

C5H12NO3PS (±0.5 kcal/mol):

{"isomer": "CP(C)[C@H]1C[C@@]1(O)S(N)(=O)=O", "enthalpy_above_the_lowest_of_these_kcal_per_mol": 0.0}
{"isomer": "CP(C)C/C(=N\\O)S(C)(=O)=O", "enthalpy_above_the_lowest_of_these_kcal_per_mol": 23.6}
{"isomer": "CP(C)[C@H](CS(C)(=O)=O)N=O", "enthalpy_above_the_lowest_of_these_kcal_per_mol": 36.2}

C9H12S (±0.2 kcal/mol):

{"isomer": "CC#C[C@H]1C[C@H]1/C=C\\SC", "enthalpy_above_the_lowest_of_these_kcal_per_mol": 0.0}
{"isomer": "CC#C[C@H]1C[C@@H]1/C=C\\SC", "enthalpy_above_the_lowest_of_these_kcal_per_mol": 0.1}
{"isomer": "CC#C[C@H]1C[C@@H]1/C=C/SC", "enthalpy_above_the_lowest_of_these_kcal_per_mol": 0.3}
{"isomer": "CC#C[C@H]1C[C@H]1/C=C/SC", "enthalpy_above_the_lowest_of_these_kcal_per_mol": 0.5}